Calculated bond strengths (gas phase, 298.15 K, some bonds left out, ±1.9 kJ/mol)

CON1CCN(O)CC1

bond: radicals formed; bond dissociation enthalpy (kJ/mol)
- C-O: [CH3] + [O]N1CCN(O)CC1; 228.7
- N-O: C[O] + ON1CC[N]CC1; 230.1
- N-O: CON1CC[N]CC1 + [OH]; 262.4
- O-H: CON1CCN([O])CC1 + [H]; 315.0
- C-H: CON1[CH]CN(O)CC1 + [H]; 401.9
- C-H: CON1C[CH]N(O)CC1 + [H]; 402.9
- C-H: [CH2]ON1CCN(O)CC1 + [H]; 404.1

C#Cc1ccccn1

- C-H: C#Cc1ccc[c]n1 + [H]; 449.1
- C-H: C#Cc1c[c]ccn1 + [H]; 469.8
- C-H: C#Cc1cc[c]cn1 + [H]; 475.4
- C-H: C#Cc1[c]cccn1 + [H]; 476.3
- C-C: [C]#C + [c]1ccccn1; 556.4

CCC(N)CC(=O)O

- C-C: CC[CH]N + [CH2]C(=O)O; 339.1
- C-C: [CH2]C + N[CH]CC(=O)O; 344.0
- C-N: CC[CH]CC(=O)O + [NH2]; 366.0
- C-C: [CH3] + [CH2]C(N)CC(=O)O; 377.2
- C-H: CC[C](N)CC(=O)O + [H]; 389.0
- C-C: [CH2]C(N)CC + O=[C]O; 396.4
- C-H: CCC(N)[CH]C(=O)O + [H]; 398.5
- C-H: C[CH]C(N)CC(=O)O + [H]; 414.6
- C-H: [CH2]CC(N)CC(=O)O + [H]; 422.0
- N-H: CCC([NH])CC(=O)O + [H]; 426.4
- C-O: CCC(N)C[C]=O + [OH]; 459.7
- O-H: CCC(N)CC([O])=O + [H]; 461.4

CSc1ccnc(F)n1

- C-S: [CH3] + Fc1nccc([S])n1; 329.0
- C-S: C[S] + Fc1n[c]ccn1; 362.9
- C-H: [CH2]Sc1ccnc(F)n1 + [H]; 399.7
- C-H: CSc1c[c]nc(F)n1 + [H]; 454.4
- C-H: CSc1[c]cnc(F)n1 + [H]; 487.2
- C-F: CSc1ccn[c]n1 + [F]; 541.3

CSC=[N+]=[N-]

- C-S: [CH3] + [N-]=[N+]=C[S]; 229.8
- C-S: C[S] + [CH]=[N+]=[N-]; 297.3
- C-H: CS[C]=[N+]=[N-] + [H]; 361.0
- C-H: [CH2]SC=[N+]=[N-] + [H]; 399.8

O=C(O)CC=CCl

- C-C: O=[C]O + [CH2]C=CCl; 320.8
- C-H: O=C(O)[CH]C=CCl + [H]; 339.0
- C-Cl: [CH]=CCC(=O)O + [Cl]; 401.1
- C-C: [CH2]C(=O)O + [CH]=CCl; 411.4
- C-O: O=[C]CC=CCl + [OH]; 459.1
- C-H: O=C(O)CC=[C]Cl + [H]; 460.1
- O-H: [O]C(=O)CC=CCl + [H]; 462.1
- C-H: O=C(O)C[C]=CCl + [H]; 464.2

CS(=O)C=CCBr

- C-S: [CH3] + O=[S]C=CCBr; 213.9
- C-Br: [CH2]C=CS(C)=O + [Br]; 230.8
- C-S: C[S]=O + [CH]=CCBr; 271.0
- C-H: CS(=O)C=C[CH]Br + [H]; 352.3
- C-C: [CH]=CS(C)=O + [CH2]Br; 418.3
- C-H: [CH2]S(=O)C=CCBr + [H]; 428.4
- C-H: CS(=O)C=[C]CBr + [H]; 450.3
- C-H: CS(=O)[C]=CCBr + [H]; 457.1

C=CCOC=CCCO

- C-O: [CH2]C=C + [O]C=CCCO; 190.3
- C-C: [CH2]C=COCC=C + [CH2]O; 296.2
- C-H: C=C[CH]OC=CCCO + [H]; 342.8
- C-H: C=CCOC=C[CH]CO + [H]; 353.6
- C-H: C=CCOC=CC[CH]O + [H]; 391.2
- C-O: [CH2]CC=COCC=C + [OH]; 395.0
- C-C: [CH]=C + [CH2]OC=CCCO; 407.6
- C-O: C=CC[O] + [CH]=CCCO; 416.4
- C-C: [CH]=COCC=C + [CH2]CO; 425.1
- O-H: C=CCOC=CCC[O] + [H]; 439.3
- C-H: C=[C]COC=CCCO + [H]; 451.8
- C-H: C=CCO[C]=CCCO + [H]; 454.1
- C-H: C=CCOC=[C]CCO + [H]; 458.9
- C-H: [CH]=CCOC=CCCO + [H]; 463.9